Computed effects of one substituent (gas phase, 298.15 K, from a machine-learned potential, ±0.03 eV):

Bond dissociation enthalpy:

substituent	molecule	product	bond dissociation enthalpy (eV)
isopropyl	CC(C)c1ccc2cccc(N(C)C)c2c1	CC(C)c1ccc2c[c]cc(N(C)C)c2c1 + [H]	4.867
carbamoyl	CN(C)c1cccc2ccc(C(N)=O)cc12	CN(C)c1c[c]cc2ccc(C(N)=O)cc12 + [H]	4.869
dimethylamino	CN(C)c1ccc2cccc(N(C)C)c2c1	CN(C)c1ccc2c[c]cc(N(C)C)c2c1 + [H]	4.873
methylthio	CSc1ccc2cccc(N(C)C)c2c1	CSc1ccc2c[c]cc(N(C)C)c2c1 + [H]	4.874
mercapto	CN(C)c1cccc2ccc(S)cc12	CN(C)c1c[c]cc2ccc(S)cc12 + [H]	4.875

Oxime formation with NO:

substituent	molecule	product	reaction enthalpy (eV)
4-chlorophenyl	C=CC(=O)Cc1ccc(Cl)cc1	C=CC(Cc1ccc(Cl)cc1)=NO + O	-0.569
methoxy	C=CC(=O)COC	C=CC(COC)=NO + O	-0.563
isopropenyl	C=CC(=O)CC(=C)C	C=CC(CC(=C)C)=NO + O	-0.560
fluoro	C=CC(=O)CF	C=CC(CF)=NO + O	-0.548
fluoromethyl	C=CC(=O)CCF	C=CC(CCF)=NO + O	-0.529

Proton affinity:

substituent	molecule	product	proton affinity (eV)
chloro	COc1cccc(S(=O)(=O)NCCl)c1	COc1cccc(S(=O)(=[OH+])NCCl)c1	8.393
methyl	CCNS(=O)(=O)c1cccc(OC)c1	CCNS(=O)(=[OH+])c1cccc(OC)c1	8.727
cyclopropyl	COc1cccc(S(=O)(=O)NCC2CC2)c1	COc1cccc(S(=O)(=[OH+])NCC2CC2)c1	8.742
acetoxy	COc1cccc(S(=O)(=O)NCOC(C)=O)c1	COc1cccc(S(=O)(=[OH+])NCOC(C)=O)c1	8.936
acetyl	COc1cccc(S(=O)(=O)NCC(C)=O)c1	COc1cccc(S(=O)(=[OH+])NCC(C)=O)c1	9.009